## Vibrations, computed (gas phase, harmonic)

### O=S(=O)(N[C@@H]1C[C@@H]2CCC[C@H](NO)[C@@H]2C1)[C@]12CC[C@H]1CCNC2, C16H29N3O3S

Vibrational wavenumbers, cm⁻¹: 16, 20, 29, 54, 84, 87, 123, 149, 152, 160, 184, 196, 215, 233, 261, 276, 292, 306, 314, 329, 338, 374, 385, 395, 409, 423, 438, 484, 487, 489, 525, 533, 560, 594, 603, 640, 641, 689, 710, 736, 783, 796, 824, 828, 854, 866, 877, 892, 897, 904, 906, 918, 927, 940, 950, 957, 985, 1000, 1008, 1026, 1029, 1036, 1050, 1054, 1074, 1079, 1090, 1100, 1105, 1112, 1128, 1133, 1157, 1160, 1167, 1182, 1191, 1200, 1216, 1219, 1226, 1248, 1250, 1260, 1270, 1274, 1282, 1287, 1290, 1308, 1309, 1326, 1334, 1337, 1343, 1345, 1348, 1352, 1360, 1371, 1382, 1382, 1385, 1391, 1404, 1414, 1415, 1425, 1475, 1479, 1481, 1486, 1488, 1492, 1495, 1498, 1501, 1501, 1508, 1510, 1519, 2955, 2964, 2971, 3012, 3023, 3027, 3034, 3042, 3042, 3056, 3060, 3068, 3069, 3072, 3080, 3082, 3083, 3088, 3091, 3095, 3103, 3108, 3117, 3128, 3147, 3401, 3472, 3536, 3834
Zero-point energy: 12.527 eV
Entropy at 298.15 K (vibrations below 60 cm^-1 counted as 60): 626.1 J/(mol K)
Rotational constants (GHz): 0.446, 0.140, 0.133

### O=S(=O)(N[C@H]1C[C@H]2CCC[C@H]2C1)c1ncon1, C10H15N3O3S

Vibrational wavenumbers, cm⁻¹: 19, 38, 51, 76, 105, 129, 157, 166, 242, 255, 293, 338, 356, 384, 403, 426, 457, 519, 547, 554, 567, 617, 625, 649, 691, 742, 796, 833, 870, 893, 909, 912, 913, 922, 935, 950, 974, 985, 992, 996, 1030, 1059, 1068, 1087, 1116, 1141, 1142, 1160, 1199, 1206, 1217, 1229, 1255, 1276, 1278, 1283, 1309, 1313, 1326, 1332, 1344, 1347, 1354, 1360, 1374, 1380, 1428, 1477, 1483, 1490, 1492, 1494, 1507, 1514, 1574, 3011, 3019, 3034, 3042, 3044, 3068, 3081, 3086, 3092, 3094, 3100, 3107, 3115, 3278, 3562
Zero-point energy: 7.108 eV
Entropy at 298.15 K (vibrations below 60 cm^-1 counted as 60): 511.9 J/(mol K)
Rotational constants (GHz): 0.752, 0.280, 0.231